# Reaction enthalpies from bond strengths, calculated (gas phase, 298.15 K, bond dissociation enthalpies in kJ/mol, machine-learned potential, ±2 kJ/mol)

NC(=O)C1CN(O)CCO1 + S → ON1CCOC(S)C1 + NC=O: ΔH 44.9 kJ/mol
  broken: C-C in NC(=O)C1CN(O)CCO1 362.9, S-H in S 380.5
  formed: C-S in ON1CCOC(S)C1 305.9, C-H in NC=O 392.6

CC(CCC(C)(C)C)c1ccccc1 + CCl → CCC(C)c1ccccc1 + CC(C)(C)CCl: ΔH -12.0 kJ/mol
  broken: C-C in CC(CCC(C)(C)C)c1ccccc1 374.8, C-Cl in CCl 349.7
  formed: C-C in CCC(C)c1ccccc1 376.4, C-Cl in CC(C)(C)CCl 360.1

C#CCC(O)C(=O)CC(=C)C + [H][H] → C + C#CCC(O)C(=O)CC=C: ΔH -37.6 kJ/mol
  broken: C-C in C#CCC(O)C(=O)CC(=C)C 418.5, H-H in [H][H] 435.4
  formed: C-H in C 438.0, C-H in C#CCC(O)C(=O)CC=C 453.5